Computed positions (Å), relaxed molecules. Atoms in no particular order

16
C4H10OSi
C 0.623 1.053 0.912
H -1.032 0.155 2.929
C 0.687 -0.268 0.194
H 1.107 -2.127 -1.837
H -0.530 -2.329 -1.249
H 1.460 1.118 1.609
H -2.125 1.073 0.993
C 0.164 -0.287 -1.226
Si -0.969 1.209 1.903
H -1.015 2.537 2.543
O 1.109 -1.265 0.738
C 0.117 -1.677 -1.830
H -0.821 0.186 -1.226
H 0.673 1.886 0.209
H -0.256 -1.638 -2.852
H 0.806 0.378 -1.811

Bonds of each atom but hydrogen, with their lengths:
C1: C3 1.505, H6 1.091, Si9 1.882, H14 1.091
C3: C1 1.505, C8 1.513, O11 1.212
C8: C3 1.513, C12 1.516, H13 1.093, H16 1.094
Si9: C1 1.882, H2 1.472, H7 1.477, H10 1.475
O11: C3 1.212
C12: H4 1.087, H5 1.087, C8 1.516, H15 1.089

Double bond: C3=O11

SMILES: CCC(=O)C[SiH3]

Atoms in the order of the SMILES: C12, C8, C3, O11, C1, Si9


25
C12H8F3NO
F -3.079 2.745 -2.746
F -4.406 1.879 -1.293
H 3.924 -1.101 2.121
H 3.643 -3.529 1.531
O 2.311 0.760 1.457
C -1.643 1.700 0.351
C -0.560 -0.225 -1.342
C 1.810 -3.164 0.471
H 1.663 -4.193 0.171
F -3.254 3.624 -0.786
C -0.074 -0.103 -0.038
C -1.562 0.613 -1.801
H -2.074 2.439 1.010
H -1.925 0.524 -2.815
C -2.098 1.581 -0.955
N 0.878 -2.301 0.074
H 1.646 1.298 1.015
C -0.634 0.859 0.807
H -0.141 -0.986 -1.984
H -0.310 0.930 1.837
C 2.915 -2.791 1.227
C 2.106 -0.548 1.150
C -3.208 2.462 -1.446
C 1.000 -1.013 0.424
C 3.071 -1.458 1.562

Bonds of each atom but hydrogen, with their lengths:
F1: C23 1.337
F2: C23 1.341
O5: H17 0.963, C22 1.359
C6: H13 1.080, C15 1.388, C18 1.390
C7: C11 1.397, C12 1.385, H19 1.080
C8: H9 1.082, N16 1.331, C21 1.390
F10: C23 1.337
C11: C7 1.397, C18 1.398, C24 1.482
C12: C7 1.385, H14 1.081, C15 1.393
C15: C6 1.388, C12 1.393, C23 1.500
N16: C8 1.331, C24 1.340
C18: C6 1.390, C11 1.398, H20 1.082
C21: H4 1.080, C8 1.390, C25 1.383
C22: O5 1.359, C24 1.402, C25 1.389
C23: F1 1.337, F2 1.341, F10 1.337, C15 1.500
C24: C11 1.482, N16 1.340, C22 1.402
C25: H3 1.081, C21 1.383, C22 1.389

Aromatic bonds: C6:C15, C6:C18, C7:C11, C7:C12, C8:N16, C8:C21, C11:C18, C12:C15, N16:C24, C21:C25, C22:C24, C22:C25

SMILES: Oc1cccnc1-c1ccc(C(F)(F)F)cc1

Atoms in the order of the SMILES: O5, C22, C25, C21, C8, N16, C24, C11, C18, C6, C15, C23, F1, F2, F10, C12, C7


17
C5H10O2
C 0.962 0.261 -0.773
C -0.183 2.258 -1.296
H -1.692 1.608 -2.295
H 0.878 -0.777 2.222
H -0.214 -2.990 2.028
C -0.491 -2.182 1.351
C 0.634 -1.158 1.228
H 1.537 -1.642 0.851
C 0.267 -0.017 0.330
H -0.613 0.559 0.586
H 0.003 3.088 -1.975
H -0.727 -2.614 0.380
O 0.756 1.280 -1.662
H -1.397 -1.715 1.738
O -1.505 1.814 -1.377
H 1.812 -0.334 -1.077
H -0.026 2.561 -0.262

Bonds of each atom but hydrogen, with their lengths:
C1: C9 1.333, O13 1.368, H16 1.081
C2: H11 1.088, O13 1.404, O15 1.397, H17 1.089
C6: H5 1.090, C7 1.526, H12 1.089, H14 1.090
C7: H4 1.092, C6 1.526, H8 1.092, C9 1.498
C9: C1 1.333, C7 1.498, H10 1.082
O13: C1 1.368, C2 1.404
O15: C2 1.397, H3 0.959

Double bond: C1=C9

SMILES: CC/C=C/OCO

Atoms in the order of the SMILES: C6, C7, C9, C1, O13, C2, O15